Calculated geometry and vibrations (isolated molecules, Å, at the energy minimum)

CC(C)(C)c1ccccc1C#N, C11H13N:

25
CC(C)(C)c1ccccc1C#N
C -2.045 0.436 -0.990
C -1.135 0.036 0.172
C -1.369 1.045 1.305
C -1.550 -1.372 0.616
C 0.337 0.043 -0.239
C 0.729 0.382 -1.535
C 2.063 0.393 -1.931
C 3.066 0.062 -1.032
C 2.716 -0.280 0.264
C 1.374 -0.290 0.658
C 1.138 -0.659 2.026
N 1.009 -0.962 3.137
H -1.964 -0.257 -1.828
H -1.831 1.444 -1.347
H -3.079 0.419 -0.645
H -0.809 0.799 2.203
H -1.087 2.048 0.985
H -2.428 1.056 1.566
H -2.609 -1.372 0.878
H -0.994 -1.716 1.485
H -1.401 -2.086 -0.195
H -0.020 0.645 -2.264
H 2.312 0.663 -2.948
H 4.104 0.067 -1.331
H 3.472 -0.543 0.990

Harmonic vibrations (cm^-1): 79, 106, 151, 157, 220, 237, 262, 298, 322, 356, 359, 385, 400, 419, 491, 539, 550, 576, 610, 688, 766, 774, 786, 865, 895, 950, 957, 967, 975, 1008, 1046, 1058, 1070, 1108, 1157, 1186, 1213, 1242, 1245, 1293, 1313, 1318, 1403, 1407, 1435, 1477, 1489, 1495, 1497, 1513, 1519, 1521, 1532, 1615, 1645, 2273, 3032, 3036, 3039, 3106, 3107, 3112, 3115, 3142, 3144, 3190, 3200, 3215, 3229
Zero-point energy: 132.8 kcal/mol
Entropy at 298.15 K (vibrations below 60 cm^-1 counted as 60): 429.7 J/(mol K)
Rotational constants (GHz): 1.241, 0.941, 0.607

CC(C)(C)c1ccccc1C=O, C11H14O:

26
CC(C)(C)c1ccccc1C=O
C 0.601 1.680 -1.251
C -0.021 0.279 -1.150
C -1.507 0.294 -1.542
C 0.685 -0.575 -2.207
C 0.162 -0.293 0.262
C 0.923 -1.453 0.442
C 1.128 -2.025 1.692
C 0.571 -1.449 2.825
C -0.188 -0.302 2.680
C -0.400 0.282 1.427
C -1.238 1.513 1.452
O -1.741 1.948 2.466
H 0.483 2.060 -2.267
H 0.159 2.403 -0.572
H 1.668 1.629 -1.031
H -2.124 0.902 -0.887
H -1.906 -0.721 -1.525
H -1.613 0.683 -2.555
H 0.514 -0.127 -3.186
H 1.762 -0.617 -2.046
H 0.295 -1.592 -2.236
H 1.374 -1.935 -0.410
H 1.727 -2.922 1.772
H 0.725 -1.885 3.801
H -0.641 0.178 3.535
H -1.398 2.045 0.509

Harmonic vibrations (cm^-1): 18, 100, 124, 184, 189, 227, 270, 292, 300, 337, 364, 372, 400, 413, 470, 520, 547, 561, 644, 724, 755, 778, 828, 868, 900, 946, 950, 963, 985, 1012, 1030, 1043, 1059, 1074, 1105, 1148, 1184, 1220, 1234, 1243, 1289, 1312, 1319, 1401, 1407, 1424, 1445, 1479, 1490, 1495, 1495, 1514, 1518, 1519, 1531, 1615, 1645, 1734, 3033, 3037, 3038, 3044, 3105, 3106, 3114, 3117, 3144, 3147, 3185, 3200, 3212, 3233
Zero-point energy: 139.7 kcal/mol
Entropy at 298.15 K (vibrations below 60 cm^-1 counted as 60): 436.6 J/(mol K)
Rotational constants (GHz): 1.202, 0.885, 0.576